Bond strengths (calculated, isolated molecules, 298.15 K, machine-learned potential, ±0.5 kcal/mol):

O=Cc1cccnn1:

| bond | radicals formed | bond dissociation enthalpy (kcal/mol) |
| --- | --- | --- |
| C-H | O=Cc1[c]ccnn1 + [H] (hydrogen atom) | 113.6 |
| C-H | O=Cc1c[c]cnn1 + [H] (hydrogen atom) | 111.9 |
| C-H | O=Cc1cc[c]nn1 + [H] (hydrogen atom) | 109.4 |
| C-C | [CH]=O (formyl radical) + [c]1cccnn1 | 94.6 |
| C-H | O=[C]c1cccnn1 + [H] (hydrogen atom) | 94.1 |

O=[N+]([O-])c1ccc(Br)nn1:

| bond | radicals formed | bond dissociation enthalpy (kcal/mol) |
| --- | --- | --- |
| C-H | O=[N+]([O-])c1[c]cc(Br)nn1 + [H] (hydrogen atom) | 114.3 |
| C-H | O=[N+]([O-])c1c[c]c(Br)nn1 + [H] (hydrogen atom) | 113.8 |
| C-Br | O=[N+]([O-])c1cc[c]nn1 + [Br] (bromine atom) | 78.0 |
| C-N | O=[N+][O-] + Brc1cc[c]nn1 | 64.2 |

O=[N+]([O-])c1ccc(Cc2ccccc2)nn1:

| bond | radicals formed | bond dissociation enthalpy (kcal/mol) |
| --- | --- | --- |
| C-H | O=[N+]([O-])c1[c]cc(Cc2ccccc2)nn1 + [H] (hydrogen atom) | 113.8 |
| C-H | O=[N+]([O-])c1ccc(Cc2cc[c]cc2)nn1 + [H] (hydrogen atom) | 113.1 |
| C-H | O=[N+]([O-])c1ccc(Cc2c[c]ccc2)nn1 + [H] (hydrogen atom) | 112.8 |
| C-H | O=[N+]([O-])c1ccc(Cc2[c]cccc2)nn1 + [H] (hydrogen atom) | 112.6 |
| C-H | O=[N+]([O-])c1c[c]c(Cc2ccccc2)nn1 + [H] (hydrogen atom) | 112.5 |
| C-C | [CH2]c1ccc([N+](=O)[O-])nn1 + [c]1ccccc1 (phenyl radical) | 92.9 |
| C-C | O=[N+]([O-])c1cc[c]nn1 + [CH2]c1ccccc1 (benzyl radical) | 91.6 |
| C-H | O=[N+]([O-])c1ccc([CH]c2ccccc2)nn1 + [H] (hydrogen atom) | 84.3 |
| C-N | O=[N+][O-] + [c]1ccc(Cc2ccccc2)nn1 | 65.2 |